**Calculated binding of pairs of molecules (gas phase, best geometry found, against the relaxed molecules far apart, from a machine-learned potential, ±0.1 kcal/mol)**

pair: energy gained on contact (kcal/mol)
CC#CCCl with fluorobenzene (Fc1ccccc1): 3.9
C=NC(=O)CN with chloroform (ClC(Cl)Cl): 7.4
C[C@@H]1CCN=N1 with ethanol (CCO): 7.0
cyclopentadiene (C1=CCC=C1) with cyclopentadiene (C1=CCC=C1): 3.8
[SiH3]C1=CCC1 with tetrahydrofuran (C1CCOC1): 4.1
c1cnc[nH]1 with 2-pyridone (O=c1cccc[nH]1): 13.1
C=CC#CC with hydrogen chloride (Cl): 4.8
ClC(Cl)Br with phenol (Oc1ccccc1): 6.0
CSCCCF with ammonia (N): 3.9
furan (c1ccoc1) with N-methylacetamide (CNC(C)=O): 4.2
C=CCC[SiH3] with c1cnc[nH]1: 4.4
carbon disulfide (S=C=S) with isobutane (CC(C)C): 2.2